**Geometry and vibrations, computed (gas phase, Å, at the energy minimum)**

CC(=O)Nc1ccc(C(C)(C)C)cc1/N=C/C1CCCC1, C18H26N2O:

47
C18H26N2O
C -0.18 -0.33 3.18
C 0.85 0.37 -2.40
C -1.44 -0.42 -2.74
H 2.74 2.72 -4.07
H 1.95 -0.17 -4.87
C -1.55 -0.72 -1.38
H -2.27 -0.62 -3.39
C 0.71 0.07 -1.05
C -0.47 -0.45 -0.53
H 1.09 2.20 -4.44
C -0.25 0.12 -3.22
C -0.39 0.45 5.42
H 1.44 2.99 -2.90
H -1.88 0.89 3.86
H 1.55 0.21 -0.37
C 3.22 1.14 -1.94
H 3.50 0.19 -1.47
N -0.64 -0.78 0.84
H 2.90 -1.00 -3.63
H -2.55 -1.51 0.19
H -5.78 -1.62 -0.41
H -0.49 1.28 6.12
H -0.19 0.33 -4.28
H 2.90 1.83 -1.17
O -4.16 -1.37 -2.52
C 1.06 -0.04 5.29
H 4.11 1.55 -2.42
C -4.88 -2.23 -0.42
C 2.13 0.94 -3.00
C 1.21 -0.52 3.82
C 2.67 -0.02 -4.07
H 1.30 -0.83 6.00
H -5.15 -3.21 -0.82
H 1.75 0.78 5.48
C 1.83 2.29 -3.64
C -0.10 -0.04 1.72
H -4.51 -2.35 0.59
H 0.45 0.87 1.45
H 3.58 0.38 -4.50
C -0.80 0.80 4.00
C -3.89 -1.59 -1.36
N -2.69 -1.28 -0.78
H -0.78 -1.24 3.31
H -0.34 1.75 3.70
H 1.94 0.09 3.29
H 1.54 -1.55 3.74
H -1.02 -0.37 5.79

Harmonic vibrations (cm^-1): 16, 24, 26, 33, 44, 49, 62, 71, 101, 119, 129, 162, 214, 228, 229, 250, 262, 282, 293, 298, 333, 337, 365, 384, 396, 420, 442, 459, 493, 513, 539, 568, 592, 598, 638, 646, 674, 692, 717, 763, 776, 831, 848, 854, 860, 892, 901, 911, 936, 945, 946, 955, 961, 971, 978, 990, 1001, 1009, 1024, 1049, 1052, 1054, 1058, 1101, 1122, 1135, 1150, 1209, 1213, 1218, 1232, 1243, 1246, 1262, 1274, 1287, 1290, 1305, 1306, 1320, 1329, 1342, 1346, 1350, 1365, 1398, 1400, 1402, 1406, 1429, 1441, 1480, 1487, 1490, 1492, 1494, 1496, 1496, 1502, 1508, 1513, 1518, 1524, 1526, 1564, 1637, 1653, 1701, 1748, 3010, 3026, 3026, 3027, 3032, 3041, 3048, 3056, 3064, 3066, 3096, 3102, 3102, 3104, 3106, 3108, 3109, 3116, 3118, 3121, 3143, 3145, 3184, 3201, 3251, 3592
Zero-point energy: 257.6 kcal/mol
Entropy at 298.15 K (vibrations below 60 cm^-1 counted as 60): 652.6 J/(mol K)
Rotational constants (GHz): 0.293, 0.191, 0.122

CC(=O)Nc1ccc([C@@H](C)c2ccc(C)cc2)cc1Br, C17H18BrNO:

38
C17H18BrNO
H 5.52 -3.01 0.21
H 2.14 -1.11 2.83
C -2.32 1.68 -0.42
N -3.83 0.12 -1.59
C 0.49 0.82 3.07
C 2.60 0.49 -0.11
H -3.99 -0.86 -1.77
H 1.14 2.09 1.48
C 3.64 -0.27 -0.61
H -0.31 1.50 3.36
H -6.76 0.55 -2.42
H -2.94 2.51 -0.72
C 2.03 0.20 1.13
C 3.60 -1.62 1.36
C -0.73 -0.47 0.34
H 2.20 1.31 -0.70
H 6.20 -1.56 -0.52
C -1.87 -0.67 -0.42
H 5.06 -2.54 -1.43
C 0.85 1.04 1.61
H -0.91 2.88 0.64
O -4.62 2.21 -2.05
C 2.55 -0.86 1.86
C -1.18 1.87 0.34
H 1.35 1.01 3.72
C 4.16 -1.35 0.12
Br -2.31 -2.45 -0.92
C -0.36 0.81 0.73
H -5.69 -0.72 -3.06
H 3.99 -2.44 1.94
H 4.06 -0.03 -1.58
C 5.30 -2.16 -0.44
C -5.82 0.35 -2.94
H -5.88 0.83 -3.91
H -0.12 -1.32 0.61
H 0.14 -0.20 3.24
C -2.69 0.39 -0.82
C -4.70 1.01 -2.16

Harmonic vibrations (cm^-1): 10, 18, 25, 28, 34, 42, 64, 111, 117, 123, 154, 176, 200, 246, 260, 286, 304, 321, 335, 374, 394, 413, 424, 439, 454, 496, 530, 554, 576, 612, 637, 649, 660, 672, 725, 731, 755, 802, 836, 839, 853, 860, 878, 905, 961, 976, 985, 986, 1005, 1006, 1025, 1040, 1058, 1062, 1066, 1072, 1094, 1138, 1160, 1206, 1216, 1220, 1246, 1257, 1273, 1276, 1322, 1333, 1338, 1341, 1358, 1408, 1408, 1418, 1434, 1442, 1479, 1494, 1498, 1502, 1503, 1506, 1512, 1554, 1567, 1619, 1623, 1653, 1666, 1761, 3028, 3036, 3039, 3058, 3104, 3114, 3121, 3126, 3140, 3152, 3161, 3171, 3174, 3178, 3190, 3199, 3251, 3612
Zero-point energy: 194.2 kcal/mol
Entropy at 298.15 K (vibrations below 60 cm^-1 counted as 60): 620.3 J/(mol K)
Rotational constants (GHz): 0.454, 0.138, 0.121